Calculated bond lengths and angles (gas phase, atoms numbered as in the SMILES, hydrogens last)

**C=C[C@H]1CCC[C@H](CC)N1**

| bond | length (Å) |
| --- | --- |
| C1=C2 | 1.333 |
| C2-C3 | 1.505 |
| C3-C4 | 1.528 |
| C4-C5 | 1.524 |
| C5-C6 | 1.523 |
| C6-C7 | 1.521 |
| C7-C8 | 1.521 |
| C8-C9 | 1.523 |
| C7-N10 | 1.463 |
| N10-C3 | 1.469 |

| angle | value (degrees) |
| --- | --- |
| C1-C2-C3 | 123.3 |
| C2-C3-C4 | 112.5 |
| C2-C3-N10 | 113.4 |
| C4-C3-N10 | 108.8 |
| C3-C4-C5 | 111.8 |
| C4-C5-C6 | 110.0 |
| C5-C6-C7 | 111.0 |
| C6-C7-C8 | 111.4 |
| C6-C7-N10 | 108.7 |
| C8-C7-N10 | 109.5 |
| C7-C8-C9 | 113.8 |
| C7-N10-C3 | 115.1 |

**CP(C)C1=CCC[C@H]1C1CC1**

| bond | length (Å) |
| --- | --- |
| C1-P2 | 1.842 |
| P2-C3 | 1.835 |
| P2-C4 | 1.812 |
| C4=C5 | 1.341 |
| C5-C6 | 1.506 |
| C6-C7 | 1.534 |
| C7-C8 | 1.541 |
| C8-C9 | 1.506 |
| C9-C10 | 1.502 |
| C10-C11 | 1.505 |
| C8-C4 | 1.523 |
| C11-C9 | 1.501 |

| angle | value (degrees) |
| --- | --- |
| C1-P2-C3 | 98.7 |
| C1-P2-C4 | 99.6 |
| C3-P2-C4 | 100.7 |
| P2-C4-C5 | 127.5 |
| P2-C4-C8 | 122.0 |
| C5-C4-C8 | 110.5 |
| C4-C5-C6 | 112.4 |
| C5-C6-C7 | 102.4 |
| C6-C7-C8 | 105.6 |
| C7-C8-C9 | 112.8 |
| C7-C8-C4 | 102.6 |
| C9-C8-C4 | 114.8 |
| C8-C9-C10 | 119.2 |
| C8-C9-C11 | 120.9 |

**CNC(=O)CSC**

| bond | length (Å) |
| --- | --- |
| C1-N2 | 1.446 |
| N2-C3 | 1.347 |
| C3=O4 | 1.220 |
| C3-C5 | 1.523 |
| C5-S6 | 1.800 |
| S6-C7 | 1.802 |

| angle | value (degrees) |
| --- | --- |
| C1-N2-C3 | 120.7 |
| N2-C3-O4 | 123.1 |
| N2-C3-C5 | 116.4 |
| O4-C3-C5 | 120.4 |
| C3-C5-S6 | 116.7 |
| C5-S6-C7 | 98.6 |

**O/N=C/[C@H](OB(O)c1cnco1)C(F)F**

| bond | length (Å) |
| --- | --- |
| O1-N2 | 1.386 |
| N2=C3 | 1.273 |
| C3-C4 | 1.500 |
| C4-O5 | 1.414 |
| O5-B6 | 1.377 |
| B6-O7 | 1.351 |
| B6-C8 | 1.545 |
| C8:C9 | 1.359 |
| C9:N10 | 1.385 |
| N10:C11 | 1.293 |
| C11:O12 | 1.342 |
| C4-C13 | 1.516 |
| C13-F14 | 1.353 |
| C13-F15 | 1.355 |
| O12:C8 | 1.380 |

| angle | value (degrees) |
| --- | --- |
| O1-N2-C3 | 111.8 |
| N2-C3-C4 | 116.4 |
| C3-C4-O5 | 111.7 |
| C3-C4-C13 | 111.5 |
| O5-C4-C13 | 106.1 |
| C4-O5-B6 | 120.5 |
| O5-B6-O7 | 125.1 |
| O5-B6-C8 | 114.9 |
| O7-B6-C8 | 120.0 |
| B6-C8-C9 | 133.4 |
| B6-C8-O12 | 120.3 |
| C9-C8-O12 | 106.3 |
| C8-C9-N10 | 110.2 |
| C9-N10-C11 | 103.4 |

**N#CCCC#Cc1ccc(N)cc1**

| bond | length (Å) |
| --- | --- |
| N1#C2 | 1.156 |
| C2-C3 | 1.463 |
| C3-C4 | 1.536 |
| C4-C5 | 1.459 |
| C5#C6 | 1.209 |
| C6-C7 | 1.429 |
| C7:C8 | 1.399 |
| C8:C9 | 1.385 |
| C9:C10 | 1.397 |
| C10-N11 | 1.392 |
| C10:C12 | 1.397 |
| C12:C13 | 1.385 |
| C13:C7 | 1.399 |

| angle | value (degrees) |
| --- | --- |
| N1-C2-C3 | 178.3 |
| C2-C3-C4 | 111.2 |
| C3-C4-C5 | 111.2 |
| C4-C5-C6 | 178.4 |
| C5-C6-C7 | 179.3 |
| C6-C7-C8 | 120.8 |
| C6-C7-C13 | 120.8 |
| C8-C7-C13 | 118.3 |
| C7-C8-C9 | 120.9 |
| C8-C9-C10 | 120.6 |
| C9-C10-N11 | 120.6 |
| C9-C10-C12 | 118.7 |
| N11-C10-C12 | 120.6 |
| C10-C12-C13 | 120.6 |